**Vibrations, computed (gas phase, harmonic)**

C=C[C@@H](N/C=C/c1ccc(N)cc1)c1ccco1, C15H16N2O:

Vibrational wavenumbers, cm⁻¹: 24, 26, 49, 59, 75, 95, 115, 153, 170, 194, 238, 256, 297, 328, 349, 390, 414, 420, 445, 486, 518, 524, 542, 609, 634, 646, 654, 665, 713, 730, 748, 794, 808, 820, 824, 828, 848, 877, 884, 899, 938, 948, 952, 956, 966, 996, 1021, 1026, 1031, 1051, 1093, 1093, 1104, 1145, 1184, 1198, 1200, 1234, 1257, 1273, 1294, 1302, 1316, 1322, 1342, 1351, 1356, 1368, 1423, 1452, 1468, 1514, 1548, 1557, 1626, 1637, 1656, 1673, 1693, 1706, 3031, 3150, 3163, 3164, 3167, 3171, 3178, 3181, 3186, 3243, 3253, 3266, 3292, 3559, 3586, 3660
Zero-point energy: 175.4 kcal/mol
Entropy at 298.15 K (vibrations below 60 cm^-1 counted as 60): 550.0 J/(mol K)
Rotational constants (GHz): 0.951, 0.182, 0.163

C=C[C@@H](N/C=C\c1ccc(N)cc1)c1ccco1, C15H16N2O:

Vibrational wavenumbers, cm⁻¹: 15, 33, 49, 57, 88, 97, 115, 148, 199, 230, 236, 268, 297, 316, 371, 387, 416, 426, 454, 488, 534, 562, 609, 616, 634, 647, 659, 677, 722, 742, 751, 756, 800, 815, 834, 840, 855, 863, 881, 897, 920, 949, 958, 960, 974, 984, 1022, 1032, 1033, 1052, 1083, 1099, 1107, 1147, 1168, 1185, 1201, 1220, 1230, 1255, 1275, 1304, 1311, 1323, 1333, 1357, 1385, 1420, 1424, 1447, 1459, 1500, 1546, 1560, 1622, 1632, 1656, 1673, 1695, 1700, 3031, 3154, 3165, 3167, 3167, 3173, 3183, 3192, 3196, 3251, 3258, 3269, 3292, 3562, 3565, 3663
Zero-point energy: 175.7 kcal/mol
Entropy at 298.15 K (vibrations below 60 cm^-1 counted as 60): 544.7 J/(mol K)
Rotational constants (GHz): 0.773, 0.200, 0.179

C=C[C@@H](N/C=C\c1ccc(OC)cc1)C(=O)OC, C14H17NO3:

Vibrational wavenumbers, cm⁻¹: 19, 25, 49, 55, 72, 87, 114, 123, 146, 158, 168, 201, 237, 250, 282, 302, 315, 316, 352, 407, 420, 425, 490, 516, 546, 578, 611, 628, 644, 687, 723, 725, 743, 788, 803, 828, 844, 862, 938, 948, 951, 953, 954, 992, 1019, 1029, 1039, 1049, 1084, 1123, 1135, 1183, 1186, 1198, 1208, 1212, 1226, 1231, 1240, 1282, 1307, 1316, 1320, 1331, 1339, 1353, 1439, 1444, 1448, 1478, 1480, 1497, 1505, 1506, 1509, 1518, 1558, 1617, 1661, 1687, 1703, 1804, 3019, 3047, 3068, 3086, 3152, 3153, 3156, 3168, 3169, 3174, 3185, 3188, 3190, 3206, 3217, 3248, 3574
Zero-point energy: 180.9 kcal/mol
Entropy at 298.15 K (vibrations below 60 cm^-1 counted as 60): 580.3 J/(mol K)
Rotational constants (GHz): 0.821, 0.171, 0.154

C=C[C@@H](N/C=C/c1ccc(OC)cc1)[Si](C)(C)C, C15H23NOSi:

Vibrational wavenumbers, cm⁻¹: 22, 26, 35, 56, 65, 85, 104, 113, 130, 141, 156, 167, 175, 184, 188, 209, 215, 238, 245, 267, 287, 309, 334, 393, 400, 420, 426, 430, 508, 530, 560, 614, 638, 649, 652, 680, 700, 703, 726, 733, 767, 785, 804, 819, 825, 848, 864, 867, 873, 899, 920, 940, 945, 953, 971, 1002, 1022, 1028, 1086, 1111, 1128, 1159, 1183, 1196, 1211, 1217, 1261, 1281, 1287, 1288, 1295, 1305, 1318, 1331, 1334, 1345, 1372, 1445, 1452, 1458, 1461, 1462, 1469, 1473, 1479, 1479, 1505, 1518, 1520, 1553, 1621, 1661, 1680, 1706, 2999, 3018, 3024, 3028, 3029, 3085, 3104, 3108, 3111, 3112, 3116, 3119, 3139, 3151, 3154, 3165, 3170, 3173, 3180, 3202, 3216, 3240, 3618
Zero-point energy: 216.7 kcal/mol
Entropy at 298.15 K (vibrations below 60 cm^-1 counted as 60): 641.9 J/(mol K)
Rotational constants (GHz): 1.094, 0.119, 0.115

C=C[C@@H](N/C=C/c1ccc([N+](=O)[O-])cc1)[N+](=O)[O-], C11H11N3O4:

Vibrational wavenumbers, cm⁻¹: 22, 30, 50, 58, 60, 74, 78, 118, 164, 209, 221, 246, 255, 313, 366, 373, 406, 418, 442, 487, 490, 518, 534, 589, 614, 642, 699, 712, 731, 763, 792, 830, 844, 856, 874, 878, 895, 965, 966, 971, 985, 994, 1004, 1032, 1103, 1125, 1135, 1184, 1204, 1224, 1275, 1296, 1306, 1321, 1337, 1342, 1355, 1378, 1384, 1387, 1447, 1469, 1536, 1544, 1579, 1625, 1646, 1648, 1700, 1707, 3125, 3156, 3170, 3172, 3188, 3192, 3200, 3234, 3235, 3253, 3619
Zero-point energy: 136.3 kcal/mol
Entropy at 298.15 K (vibrations below 60 cm^-1 counted as 60): 557.5 J/(mol K)
Rotational constants (GHz): 1.339, 0.142, 0.136